## Proton affinities, computed (gas phase, 298.15 K, ±2 kJ/mol)

### CCC1CC(SC)CCC1=O

{"ion_formed": "CCC1CC(SC)CCC1=[OH+]", "atom": "O", "proton_affinity_kj_per_mol": 857}
{"ion_formed": "CCC1CC([SH+]C)CCC1=O", "atom": "S", "proton_affinity_kj_per_mol": 840}

### CSCCCCCC(C)(C)C

{"ion_formed": "C[SH+]CCCCCC(C)(C)C", "atom": "S", "proton_affinity_kj_per_mol": 855}

### COC(=O)c1cscc1S(C)(=O)=O

{"ion_formed": "COC(=[OH+])c1cscc1S(C)(=O)=O", "atom": "O", "proton_affinity_kj_per_mol": 888}
{"ion_formed": "COC(=O)c1cscc1S(C)(=O)=[OH+]", "atom": "O", "proton_affinity_kj_per_mol": 842}

### CS(=O)(=O)C1CC1CCl

{"ion_formed": "CS(=O)(=[OH+])C1CC1CCl", "atom": "O", "proton_affinity_kj_per_mol": 815}

### CCc1cnc(C(=O)OC)cn1

{"ion_formed": "CCc1c[nH+]c(C(=O)OC)cn1", "atom": "N", "proton_affinity_kj_per_mol": 914}
{"ion_formed": "CCc1cnc(C(=O)OC)c[nH+]1", "atom": "N", "proton_affinity_kj_per_mol": 901}
{"ion_formed": "CCc1cnc(C(=[OH+])OC)cn1", "atom": "O", "proton_affinity_kj_per_mol": 873}
{"ion_formed": "CCc1cnc(C(=O)[OH+]C)cn1", "atom": "O", "proton_affinity_kj_per_mol": 799}

### N#CC1CCC(C=O)C1

{"ion_formed": "[NH+]#CC1CCC(C=O)C1", "atom": "N", "proton_affinity_kj_per_mol": 830}
{"ion_formed": "N#CC1CCC(C=[OH+])C1", "atom": "O", "proton_affinity_kj_per_mol": 813}

### c1ccc(-c2ccnc(-c3ccccc3)c2)cc1

{"ion_formed": "c1ccc(-c2cc[nH+]c(-c3ccccc3)c2)cc1", "atom": "N", "proton_affinity_kj_per_mol": 977}

### COC1CCN(C#N)C1

{"ion_formed": "COC1CCN(C#[NH+])C1", "atom": "N", "proton_affinity_kj_per_mol": 881}
{"ion_formed": "COC1CC[NH+](C#N)C1", "atom": "N", "proton_affinity_kj_per_mol": 828}
{"ion_formed": "C[OH+]C1CCN(C#N)C1", "atom": "O", "proton_affinity_kj_per_mol": 792}

### CC(C)(C)c1nccc(S)n1

{"ion_formed": "CC(C)(C)c1nc(S)cc[nH+]1", "atom": "N", "proton_affinity_kj_per_mol": 942}
{"ion_formed": "CC(C)(C)c1nccc(S)[nH+]1", "atom": "N", "proton_affinity_kj_per_mol": 920}
{"ion_formed": "CC(C)(C)c1nccc([SH2+])n1", "atom": "S", "proton_affinity_kj_per_mol": 760}

### Clc1cnc(Cl)cn1

{"ion_formed": "Clc1c[nH+]c(Cl)cn1", "atom": "N", "proton_affinity_kj_per_mol": 834}

### O=C(C=CCCO)CBr

{"ion_formed": "OCCC=CC(=[OH+])CBr", "atom": "O", "proton_affinity_kj_per_mol": 886}